# Calculated conformers (isolated molecules, atoms numbered as in the SMILES, hydrogens last, machine-learned potential, ±0.1 kcal/mol)

## CN(CN)C(=O)CC#N

| conformer | shape | relative energy (kcal/mol) |
| --- | --- | --- |
| 1 | C1-N2-C3-N4 -77°; N2-C3-N4-H15 60°; C1-N2-C5-O6 -1°; N2-C5-C7-C8 -58° | 0.00 |
| 2 | C1-N2-C3-N4 -95°; N2-C3-N4-H15 -63°; C1-N2-C5-O6 171°; N2-C5-C7-C8 67° | 0.15 |
| 3 | C1-N2-C3-N4 101°; N2-C3-N4-H15 62°; C1-N2-C5-O6 -173°; N2-C5-C7-C8 56° | 0.45 |
| 4 | C1-N2-C3-N4 -82°; N2-C3-N4-H15 -79°; C1-N2-C5-O6 162°; N2-C5-C7-C8 -51° | 0.71 |
| 5 | C1-N2-C3-N4 78°; N2-C3-N4-H15 -163°; C1-N2-C5-O6 -163°; N2-C5-C7-C8 -74° | 1.21 |

## COC(=O)CNC(=O)[C@H](CCl)C1CC1

| conformer | shape | relative energy (kcal/mol) |
| --- | --- | --- |
| 1 | C1-O2-C3-O4 0°; O2-C3-C5-N6 -180°; C3-C5-N6-C7 -172°; C5-N6-C7-O8 -5°; N6-C7-C9-C10 -123° | 0.00 |
| 2 | C1-O2-C3-O4 1°; O2-C3-C5-N6 170°; C3-C5-N6-C7 -74°; C5-N6-C7-O8 -13°; N6-C7-C9-C10 134° | 0.57 |
| 3 | C1-O2-C3-O4 0°; O2-C3-C5-N6 180°; C3-C5-N6-C7 178°; C5-N6-C7-O8 3°; N6-C7-C9-C10 -129° | 1.45 |
| 4 | C1-O2-C3-O4 0°; O2-C3-C5-N6 -180°; C3-C5-N6-C7 153°; C5-N6-C7-O8 10°; N6-C7-C9-C10 -142° | 1.49 |
| 5 | C1-O2-C3-O4 -4°; O2-C3-C5-N6 -14°; C3-C5-N6-C7 -69°; C5-N6-C7-O8 -8°; N6-C7-C9-C10 -129° | 2.07 |